## Computed conformers of COC[C@@H]1NC(=O)[C@H]1COC (isolated molecules, atoms numbered as in the SMILES, hydrogens last, ±0.1 kcal/mol)

conformer,shape,energy above the lowest (kcal/mol)
1,C1-O2-C3-C4 177°; O2-C3-C4-N5 -67°; C6-C8-C9-O10 171°; C8-C9-O10-C11 180°,0.00
2,C1-O2-C3-C4 -180°; O2-C3-C4-N5 172°; C6-C8-C9-O10 54°; C8-C9-O10-C11 -175°,0.88
3,C1-O2-C3-C4 180°; O2-C3-C4-N5 -67°; C6-C8-C9-O10 168°; C8-C9-O10-C11 78°,1.35
4,C1-O2-C3-C4 179°; O2-C3-C4-N5 54°; C6-C8-C9-O10 170°; C8-C9-O10-C11 179°,1.41